## Computed electron affinities of radicals (gas phase, 298.15 K, from a machine-learned potential, ±3 kJ/mol)

radical: anion; electron affinity (kJ/mol)
- COC[N]S(=O)(=O)c1cccc(O)c1: COC[N-]S(=O)(=O)c1cccc(O)c1; 329
- COCNS(=O)(=O)c1cccc([O])c1: COCNS(=O)(=O)c1cccc([O-])c1; 290
- COC[N]S(=O)(=O)c1cccc(OC(C)=O)c1: COC[N-]S(=O)(=O)c1cccc(OC(C)=O)c1; 330
- [CH2]C(=O)Oc1cccc(S(=O)(=O)NCOC)c1: [CH2-]C(=O)Oc1cccc(S(=O)(=O)NCOC)c1; 257
- COC[N]S(=O)(=O)c1cccc(S(C)(=O)=O)c1: COC[N-]S(=O)(=O)c1cccc(S(C)(=O)=O)c1; 357
- [CH2]S(=O)(=O)c1cccc(S(=O)(=O)NCOC)c1: [CH2-]S(=O)(=O)c1cccc(S(=O)(=O)NCOC)c1; 267